Computed conformers (gas phase, atoms numbered as in the SMILES, hydrogens last, ±0.1 kcal/mol)

CC[C@]1(N)SC[C@](O)(OC(F)(F)F)[C@@H](C(F)F)[C@]1(C)SCNC:

conformer	shape	relative energy (kcal/mol)
1	C1-C2-C3-N4 -15°; C2-C3-N4-H29 -46°; C6-C7-O8-H33 176°; C6-C7-O9-C10 87°; C7-O9-C10-F11 -169°; C2 on C3 axial; N4 on C3 equatorial; O8 on C7 axial; O9 on C7 equatorial; C15 on C14 equatorial; C19 on C18 axial; S20 on C18 equatorial	0.00
2	C1-C2-C3-N4 61°; C2-C3-N4-H29 -175°; C6-C7-O8-H33 -45°; C6-C7-O9-C10 51°; C7-O9-C10-F11 -83°; C2 on C3 axial; N4 on C3 equatorial; O8 on C7 axial; O9 on C7 equatorial; C15 on C14 equatorial; C19 on C18 axial; S20 on C18 equatorial	0.14
3	C1-C2-C3-N4 63°; C2-C3-N4-H29 -173°; C6-C7-O8-H33 -45°; C6-C7-O9-C10 52°; C7-O9-C10-F11 -83°; C2 on C3 axial; N4 on C3 equatorial; O8 on C7 axial; O9 on C7 equatorial; C15 on C14 equatorial; C19 on C18 axial; S20 on C18 equatorial	0.48
4	C1-C2-C3-N4 68°; C2-C3-N4-H29 -171°; C6-C7-O8-H33 165°; C6-C7-O9-C10 92°; C7-O9-C10-F11 -50°; C2 on C3 axial; N4 on C3 equatorial; O8 on C7 axial; O9 on C7 equatorial; C15 on C14 equatorial; C19 on C18 axial; S20 on C18 equatorial	0.62
5	C1-C2-C3-N4 62°; C2-C3-N4-H29 -53°; C6-C7-O8-H33 80°; C6-C7-O9-C10 51°; C7-O9-C10-F11 -79°; hydrogen bond O8-H···N4 1.75 Å	0.88

Oc1nc2ccccc2[nH]1:

conformer	shape	relative energy (kcal/mol)
1	H11-O1-C2-N3 0°	0.00
2	H11-O1-C2-N3 -178°	6.78

C[S@](=O)COCCl:

conformer	shape	relative energy (kcal/mol)
1	C1-S2-C4-O5 58°; S2-C4-O5-C6 87°; C4-O5-C6-Cl7 77°	0.00
2	C1-S2-C4-O5 177°; S2-C4-O5-C6 -88°; C4-O5-C6-Cl7 -75°	0.74
3	C1-S2-C4-O5 -68°; S2-C4-O5-C6 -85°; C4-O5-C6-Cl7 -74°	1.60
4	C1-S2-C4-O5 -177°; S2-C4-O5-C6 73°; C4-O5-C6-Cl7 68°	2.22
5	C1-S2-C4-O5 -68°; S2-C4-O5-C6 174°; C4-O5-C6-Cl7 -73°	2.23

CC(=O)NNC(=S)NB(O)O:

conformer	shape	relative energy (kcal/mol)
1	C1-C2-N4-N5 175°; C2-N4-N5-C6 -159°; N4-N5-C6-S7 -4°; N5-C6-N8-B9 -180°; C6-N8-B9-O10 -180°	0.00
2	C1-C2-N4-N5 -177°; C2-N4-N5-C6 172°; N4-N5-C6-S7 1°; N5-C6-N8-B9 1°; C6-N8-B9-O10 0°; hydrogen bond N5-H···O10 1.96 Å	3.66
3	C1-C2-N4-N5 -175°; C2-N4-N5-C6 166°; N4-N5-C6-S7 1°; N5-C6-N8-B9 2°; C6-N8-B9-O10 179°; hydrogen bond N5-H···O11 1.97 Å	4.28

COc1cccc2nc(CC(=O)[C@H]3CO[C@H]4OCC[C@H]4C3)ccc12:

conformer	shape	relative energy (kcal/mol)
1	C1-O2-C3-C4 -1°; N8-C9-C10-C11 -100°; C9-C10-C11-O12 -13°; C10-C11-C13-C14 38°; C11 on C13 axial; O17 on C16 equatorial; C19 on C20 axial	0.00
2	C1-O2-C3-C4 -1°; N8-C9-C10-C11 -101°; C9-C10-C11-O12 -116°; C10-C11-C13-C14 53°	0.18
3	C1-O2-C3-C4 1°; N8-C9-C10-C11 -104°; C9-C10-C11-O12 -123°; C10-C11-C13-C14 57°	0.23
4	C1-O2-C3-C4 0°; N8-C9-C10-C11 -102°; C9-C10-C11-O12 -23°; C10-C11-C13-C14 64°; C11 on C13 equatorial; O17 on C16 axial; C19 on C20 equatorial	0.30
5	C1-O2-C3-C4 -1°; N8-C9-C10-C11 -118°; C9-C10-C11-O12 -86°; C10-C11-C13-C14 -46°; C11 on C13 equatorial; O17 on C16 axial; C19 on C20 equatorial	0.33

COc1cccc2nc(CC(=O)[C@H]3CO[C@@H]4OCC[C@@H]4C3)ccc12:

conformer	shape	relative energy (kcal/mol)
1	C1-O2-C3-C4 0°; N8-C9-C10-C11 -117°; C9-C10-C11-O12 -82°; C10-C11-C13-C14 176°; C11 on C13 equatorial; O17 on C16 equatorial; C19 on C20 axial	0.00
2	C1-O2-C3-C4 0°; N8-C9-C10-C11 -104°; C9-C10-C11-O12 -20°; C10-C11-C13-C14 156°; C11 on C13 equatorial; O17 on C16 equatorial; C19 on C20 axial	1.27
3	C1-O2-C3-C4 0°; N8-C9-C10-C11 -118°; C9-C10-C11-O12 -89°; C10-C11-C13-C14 -45°; C11 on C13 equatorial; O17 on C16 equatorial; C19 on C20 axial	1.40
4	C1-O2-C3-C4 0°; N8-C9-C10-C11 -116°; C9-C10-C11-O12 -85°; C10-C11-C13-C14 -46°; C11 on C13 equatorial; O17 on C16 equatorial; C19 on C20 axial	1.45
5	C1-O2-C3-C4 0°; N8-C9-C10-C11 -115°; C9-C10-C11-O12 -1°; C10-C11-C13-C14 97°; C11 on C13 equatorial; O17 on C16 equatorial; C19 on C20 axial	1.64